## Calculated bond lengths and angles (gas phase, atoms numbered as in the SMILES, hydrogens last)

### CN[C@@]12CC[C@H]1C[C@@H](CCCn1cc(F)c(F)n1)C2

| bond | length (Å) |
| --- | --- |
| C1-N2 | 1.456 |
| N2-C3 | 1.466 |
| C3-C4 | 1.564 |
| C4-C5 | 1.569 |
| C5-C6 | 1.551 |
| C6-C7 | 1.514 |
| C7-C8 | 1.575 |
| C8-C9 | 1.523 |
| C9-C10 | 1.522 |
| C10-C11 | 1.522 |
| C11-N12 | 1.451 |
| N12:C13 | 1.352 |
| C13:C14 | 1.376 |
| C14-F15 | 1.330 |
| C14:C16 | 1.396 |
| C16-F17 | 1.320 |
| C16:N18 | 1.316 |
| C8-C19 | 1.580 |
| C6-C3 | 1.516 |
| N18:N12 | 1.346 |
| C19-C3 | 1.520 |
| C1-H20 | 1.089 |
| C1-H21 | 1.097 |
| C1-H22 | 1.088 |
| N2-H23 | 1.012 |
| C4-H24 | 1.088 |
| C4-H25 | 1.089 |
| C5-H26 | 1.088 |
| C5-H27 | 1.087 |
| C6-H28 | 1.096 |
| C7-H29 | 1.090 |
| C7-H30 | 1.089 |
| C8-H31 | 1.093 |
| C9-H32 | 1.096 |
| C9-H33 | 1.093 |
| C10-H34 | 1.090 |
| C10-H35 | 1.093 |
| C11-H36 | 1.090 |
| C11-H37 | 1.089 |
| C13-H38 | 1.074 |
| C19-H39 | 1.090 |
| C19-H40 | 1.090 |

| angle | value (degrees) |
| --- | --- |
| C1-N2-C3 | 113.1 |
| N2-C3-C4 | 111.5 |
| N2-C3-C6 | 111.1 |
| N2-C3-C19 | 107.2 |
| C4-C3-C6 | 86.6 |
| C4-C3-C19 | 134.7 |
| C6-C3-C19 | 100.9 |
| C3-C4-C5 | 86.7 |
| C4-C5-C6 | 85.2 |
| C5-C6-C7 | 142.8 |
| C5-C6-C3 | 89.1 |
| C7-C6-C3 | 103.9 |
| C6-C7-C8 | 99.1 |
| C7-C8-C9 | 112.1 |

### CN[C@@]12CC[C@H]1CCCCC[C@@H]2C(C)(C)C

| bond | length (Å) |
| --- | --- |
| C1-N2 | 1.452 |
| N2-C3 | 1.472 |
| C3-C4 | 1.554 |
| C4-C5 | 1.542 |
| C5-C6 | 1.538 |
| C6-C7 | 1.506 |
| C7-C8 | 1.531 |
| C8-C9 | 1.536 |
| C9-C10 | 1.534 |
| C10-C11 | 1.537 |
| C11-C12 | 1.544 |
| C12-C13 | 1.566 |
| C13-C14 | 1.532 |
| C13-C15 | 1.532 |
| C13-C16 | 1.534 |
| C6-C3 | 1.564 |
| C12-C3 | 1.549 |
| C1-H17 | 1.089 |
| C1-H18 | 1.097 |
| C1-H19 | 1.086 |
| N2-H20 | 1.007 |
| C4-H21 | 1.090 |
| C4-H22 | 1.089 |
| C5-H23 | 1.088 |
| C5-H24 | 1.087 |
| C6-H25 | 1.089 |
| C7-H26 | 1.095 |
| C7-H27 | 1.092 |
| C8-H28 | 1.091 |
| C8-H29 | 1.092 |
| C9-H30 | 1.094 |
| C9-H31 | 1.092 |
| C10-H32 | 1.095 |
| C10-H33 | 1.093 |
| C11-H34 | 1.093 |
| C11-H35 | 1.089 |
| C12-H36 | 1.095 |
| C14-H37 | 1.092 |
| C14-H38 | 1.090 |
| C14-H39 | 1.089 |
| C15-H40 | 1.088 |
| C15-H41 | 1.092 |
| C15-H42 | 1.089 |
| C16-H43 | 1.092 |
| C16-H44 | 1.089 |
| C16-H45 | 1.091 |

| angle | value (degrees) |
| --- | --- |
| C1-N2-C3 | 120.2 |
| N2-C3-C4 | 104.6 |
| N2-C3-C6 | 108.8 |
| N2-C3-C12 | 115.3 |
| C4-C3-C6 | 85.4 |
| C4-C3-C12 | 121.1 |
| C6-C3-C12 | 117.4 |
| C3-C4-C5 | 88.8 |
| C4-C5-C6 | 86.7 |
| C5-C6-C7 | 122.9 |
| C5-C6-C3 | 88.6 |
| C7-C6-C3 | 121.9 |
| C6-C7-C8 | 112.1 |
| C7-C8-C9 | 114.2 |

### CN[C@@]12CCC[C@@H](C(C)C)C[C@H]1COC[C@H]2OC(=O)c1ncn[nH]1

| bond | length (Å) |
| --- | --- |
| C1-N2 | 1.461 |
| N2-C3 | 1.462 |
| C3-C4 | 1.529 |
| C4-C5 | 1.528 |
| C5-C6 | 1.532 |
| C6-C7 | 1.540 |
| C7-C8 | 1.542 |
| C8-C9 | 1.525 |
| C8-C10 | 1.526 |
| C7-C11 | 1.528 |
| C11-C12 | 1.531 |
| C12-C13 | 1.526 |
| C13-O14 | 1.417 |
| O14-C15 | 1.408 |
| C15-C16 | 1.516 |
| C16-O17 | 1.444 |
| O17-C18 | 1.325 |
| C18=O19 | 1.208 |
| C18-C20 | 1.478 |
| C20:N21 | 1.321 |
| N21:C22 | 1.356 |
| C22:N23 | 1.326 |
| N23:N24 | 1.341 |
| C12-C3 | 1.554 |
| N24:C20 | 1.342 |
| C16-C3 | 1.544 |
| C1-H25 | 1.091 |
| C1-H26 | 1.089 |
| C1-H27 | 1.089 |
| N2-H28 | 1.009 |
| C4-H29 | 1.092 |
| C4-H30 | 1.093 |
| C5-H31 | 1.091 |
| C5-H32 | 1.092 |
| C6-H33 | 1.091 |
| C6-H34 | 1.093 |
| C7-H35 | 1.096 |
| C8-H36 | 1.095 |
| C9-H37 | 1.090 |
| C9-H38 | 1.090 |
| C9-H39 | 1.091 |
| C10-H40 | 1.089 |
| C10-H41 | 1.090 |
| C10-H42 | 1.091 |
| C11-H43 | 1.095 |
| C11-H44 | 1.089 |
| C12-H45 | 1.096 |
| C13-H46 | 1.099 |
| C13-H47 | 1.088 |
| C15-H48 | 1.097 |
| C15-H49 | 1.088 |
| C16-H50 | 1.089 |
| C22-H51 | 1.075 |
| N24-H52 | 1.006 |

| angle | value (degrees) |
| --- | --- |
| C1-N2-C3 | 120.0 |
| N2-C3-C4 | 110.1 |
| N2-C3-C12 | 108.4 |
| N2-C3-C16 | 114.2 |
| C4-C3-C12 | 111.5 |
| C4-C3-C16 | 107.9 |
| C12-C3-C16 | 104.6 |
| C3-C4-C5 | 116.5 |
| C4-C5-C6 | 113.3 |
| C5-C6-C7 | 116.6 |
| C6-C7-C8 | 113.0 |
| C6-C7-C11 | 113.6 |
| C8-C7-C11 | 109.8 |
| C7-C8-C9 | 111.6 |